## Calculated dissociation curves (gas phase, molecules kept rigid in the shapes that they have in contact, zero with the same shapes far apart, machine-learned potential, ±0.1 kcal/mol)

### BrC1C=C1 and furan (c1ccoc1), Br···C

distance (Å): interaction energy (kcal/mol)
3.37: -2.3
3.57: -3.8
3.77: -4.2
3.97: -4.0
4.17: -3.5
4.47: -2.8
4.77: -2.2
5.27: -1.4
5.77: -0.9
6.77: -0.4
7.77: -0.2
9.77: -0.1

### hydrogen fluoride (F) and benzonitrile (N#Cc1ccccc1), H···N

1.41: -2.5
1.61: -7.9
1.81: -9.0
2.01: -8.5
2.21: -7.3
2.51: -5.6
2.81: -4.3
3.31: -2.8
3.81: -1.9
4.81: -1.0
5.81: -0.6
7.81: -0.3